## Bond strengths of C=Cc1csc(C=C)n1 (calculated, isolated molecules, 298.15 K, ±0.5 kcal/mol)

| bond | radicals formed | bond dissociation enthalpy (kcal/mol) |
| --- | --- | --- |
| C-H | C=[C]c1nc(C=C)cs1 + hydrogen atom, [H] | 104.7 |
| C-H | C=[C]c1csc(C=C)n1 + hydrogen atom, [H] | 110.4 |
| C-H | [CH]=Cc1nc(C=C)cs1 + hydrogen atom, [H] | 111.6 |
| C-H | [CH]=Cc1csc(C=C)n1 + hydrogen atom, [H] | 112.5 |
| C-C | C=Cc1cs[c]n1 + vinyl radical, [CH]=C | 116.7 |
| C-H | C=Cc1[c]sc(C=C)n1 + hydrogen atom, [H] | 118.3 |
| C-C | vinyl radical, [CH]=C + C=Cc1n[c]cs1 | 119.9 |